**Conformers (calculated, isolated molecules, atoms numbered as in the SMILES, hydrogens last, from a machine-learned potential, ±0.004 eV)**

CC(=O)/C=C(/O)C(F)(F)F:

conformer: shape, ΔE (eV)
- 1: C1-C2-C4-C5 -179°; C4-C5-O6-H15 180°; C4-C5-C7-F8 -63°, 0.000
- 2: C1-C2-C4-C5 -24°; C4-C5-O6-H15 166°; C4-C5-C7-F8 83°, 0.083
- 3: C1-C2-C4-C5 165°; C4-C5-O6-H15 -4°; C4-C5-C7-F8 -50°, 0.099
- 4: C1-C2-C4-C5 -10°; C4-C5-O6-H15 -2°; C4-C5-C7-F8 73°, 0.103

CC(=O)/C=C(\O)C(F)F:

- 1: C1-C2-C4-C5 180°; C4-C5-O6-H14 -1°; C4-C5-C7-F8 111°; hydrogen bond O6-H···O3 1.67 Å, 0.000
- 2: C1-C2-C4-C5 180°; C4-C5-O6-H14 0°; C4-C5-C7-F8 122°; hydrogen bond O6-H···O3 1.69 Å, 0.058

CC(=O)/C=C(/O)C1CCC1:

- 1: C1-C2-C4-C5 178°; C4-C5-O6-H15 0°; C4-C5-C7-C8 128°, 0.000
- 2: C1-C2-C4-C5 -170°; C4-C5-O6-H15 -174°; C4-C5-C7-C8 155°, 0.037
- 3: C1-C2-C4-C5 173°; C4-C5-O6-H15 -2°; C4-C5-C7-C8 95°, 0.066
- 4: C1-C2-C4-C5 -174°; C4-C5-O6-H15 -176°; C4-C5-C7-C8 178°, 0.102